A relaxed molecule: calculated positions (Å); atoms in the order of the SMILES, hydrogens last

# CN(C)C(=S)CS(C)(=O)=O

Angles: C1–N2–C3 115°, C1–N2–C4 119°, C3–N2–C4 126°, N2–C4–S5 123°, N2–C4–C6 119°, S5–C4–C6 118°, C4–C6–S7 113°, C6–S7–C8 105°, C6–S7–O9 108°, C6–S7–O10 106°, C8–S7–O9 108°, C8–S7–O10 109°, O9–S7–O10 120°

atom x y z
C1 0.859 1.931 1.711
N2 0.059 1.316 0.662
C3 -1.381 1.372 0.874
C4 0.685 0.659 -0.318
S5 2.342 0.541 -0.418
C6 -0.146 -0.024 -1.374
S7 -0.713 -1.656 -0.891
C8 0.739 -2.651 -0.898
O9 -1.202 -1.578 0.457
O10 -1.581 -2.106 -1.939
H11 1.579 2.621 1.276
H12 1.415 1.168 2.255
H13 0.190 2.456 2.386
H14 -1.647 0.775 1.745
H15 -1.929 0.980 0.030
H16 -1.670 2.409 1.039
H17 -1.065 0.496 -1.639
H18 0.453 -0.155 -2.269
H19 0.411 -3.632 -0.566
H20 1.468 -2.225 -0.214
H21 1.132 -2.697 -1.910